# Computed electron affinities of radicals (isolated molecules, 298.15 K, ±2 kJ/mol)

radical,anion,electron affinity (kJ/mol)
[O]C(=O)c1ncccc1Cl,O=C([O-])c1ncccc1Cl,361.7
COCOC(=O)[CH]C(C)=O,COCOC(=O)[CH-]C(C)=O,286.3
[CH2]C(=O)CC(=O)OCOC,[CH2-]C(=O)CC(=O)OCOC,222.8